# Computed conformers of CC(=O)C[C@H]1O[C@@H]1[C@H]1CO1 (isolated molecules, atoms numbered as in the SMILES, hydrogens last, machine-learned potential, ±0.4 kJ/mol)

conformer	shape	ΔE (kJ/mol)
1	C1-C2-C4-C5 -171°; C2-C4-C5-O6 -158°; O6-C7-C8-C9 -129°	0.0
2	C1-C2-C4-C5 -86°; C2-C4-C5-O6 77°; O6-C7-C8-C9 111°	2.3
3	C1-C2-C4-C5 -158°; C2-C4-C5-O6 85°; O6-C7-C8-C9 111°	3.1
4	C1-C2-C4-C5 173°; C2-C4-C5-O6 -171°; O6-C7-C8-C9 106°	4.3
5	C1-C2-C4-C5 73°; C2-C4-C5-O6 -163°; O6-C7-C8-C9 117°	4.9